## Calculated geometry (gas phase, Å, at the energy minimum)

28
C11H15NO
H 0.512 -2.159 3.313
H -0.347 -0.617 3.461
C -0.186 -0.339 -3.414
H -0.757 1.396 0.745
C 0.331 0.224 -2.255
H 1.722 -0.255 0.209
H 0.860 1.444 2.550
H 2.501 1.196 1.926
C -0.501 0.486 -1.164
H 0.432 2.792 -0.758
H 1.956 -0.197 3.937
H 0.457 -2.040 0.926
H -0.940 -1.022 1.226
H -2.510 0.394 -0.423
H -1.941 -1.090 -4.400
H 1.382 0.471 -2.189
C -1.540 -0.650 -3.498
C 0.440 -1.151 2.911
H 0.467 -0.538 -4.253
C 0.073 1.080 0.099
H -3.429 -0.620 -2.480
N 1.725 -0.462 2.989
C -2.376 -0.388 -2.419
C -1.856 0.182 -1.260
O 0.915 2.195 -0.183
C 0.926 0.089 0.871
C 0.129 -1.123 1.409
C 1.554 0.702 2.125
SMILES: O[C@@H](c1ccccc1)[C@@H]1CCNC1

28
C11H15NO
C -1.230 -1.909 0.799
H 2.052 0.999 0.559
N 2.460 1.306 -1.315
H -0.385 1.510 -0.476
H 0.253 -1.097 -1.459
O 1.458 0.565 1.195
H 2.917 -0.747 -1.077
C -1.184 0.247 1.855
C 0.829 -0.503 0.516
C 0.110 1.094 -1.351
H 1.405 -1.426 0.673
H 1.210 3.004 -1.412
C 1.266 1.996 -1.818
H 1.273 2.062 -2.911
H -0.740 -2.678 0.215
C 0.775 -0.257 -1.002
C -0.553 -0.722 1.081
H -3.034 -3.042 1.036
C -3.154 -1.138 2.025
H -0.648 1.154 2.095
H 2.189 -0.344 -2.648
C -2.480 0.040 2.323
H 3.305 1.627 -1.768
H -0.637 0.981 -2.132
C 2.186 -0.110 -1.576
H -2.960 0.800 2.922
C -2.522 -2.117 1.263
H -4.159 -1.297 2.388
SMILES: O[C@@H](c1ccccc1)[C@H]1CCNC1

27
C10H14N2O
H 2.053 1.873 0.302
C -3.184 0.145 2.027
H -4.017 0.408 2.664
C -1.979 0.389 -0.044
H -1.886 0.837 -1.025
C -3.046 0.739 0.778
C 0.144 -0.892 -0.488
O 0.378 -2.283 -0.433
C 1.987 1.359 -1.809
C -2.251 -0.798 2.448
C -1.183 -1.141 1.629
H 2.732 2.145 -1.915
C -1.036 -0.546 0.377
C 1.406 1.332 -0.385
H -2.361 -1.271 3.414
H 1.565 -0.352 1.023
H 3.406 -0.531 -0.297
H 1.307 -2.384 -0.686
H -3.772 1.464 0.438
N 2.623 0.036 -2.024
H -0.469 -1.890 1.943
C 1.413 -0.154 -0.038
N 2.544 -0.707 -0.797
H 2.080 -0.488 -2.696
H 0.413 1.773 -0.326
H -0.084 -0.588 -1.520
H 1.217 1.524 -2.561
SMILES: O[C@@H](c1ccccc1)[C@@H]1CCNN1